Reaction thermochemistry (computed, gas phase, 298.15 K, from a machine-learned potential, ±0.04 eV)

reaction                                                                                   heat of reaction (eV)
O=C(CO)c1cc(CO)ccc1[N+](=O)[O-] + O → O=C(CO)c1cccc(CO)c1 + O[N+](=O)[O-]                  1.024
COC(O)(CO)c1cccc(CO)c1 → O=C(CO)c1cccc(CO)c1 + CO                                          0.390
OCc1cccc(C(O)CO)c1 → O=C(CO)c1cccc(CO)c1 + [H][H]                                          0.521
CC(=O)c1cccc(CO)c1 + CO → O=C(CO)c1cccc(CO)c1 + C                                          -0.288
O=C(CO)c1cc(Cl)cc(CO)c1 + Cl → O=C(CO)c1cccc(CO)c1 + ClCl                                  1.244
O=CC(=O)c1cccc(CO)c1 + [H][H] → O=C(CO)c1cccc(CO)c1                                        -1.114
O=C(c1cccc(CO)c1)C(O)Cl + Cl → O=C(CO)c1cccc(CO)c1 + ClCl                                  1.346
O=C(CO)c1ccc([N+](=O)[O-])c(CO)c1 + O → O=C(CO)c1cccc(CO)c1 + O[N+](=O)[O-]                1.203
OCC(O)(O)c1cccc(Cc2ccccc2)c1 → O=C(CO)c1cccc(Cc2ccccc2)c1 + O                              0.194
O=C(CO)c1cccc(Cc2ccccc2Cl)c1 + Cl → O=C(CO)c1cccc(Cc2ccccc2)c1 + ClCl                      1.290
N#CC(O)(CO)c1cccc(Cc2ccccc2)c1 → O=C(CO)c1cccc(Cc2ccccc2)c1 + C#N                          0.358
O=C(CO)c1cccc(Cc2ccc([N+](=O)[O-])cc2)c1 + O → O=C(CO)c1cccc(Cc2ccccc2)c1 + O[N+](=O)[O-]  1.313
O=C(c1cccc(Cc2ccccc2)c1)C(O)Cl + Cl → O=C(CO)c1cccc(Cc2ccccc2)c1 + ClCl                    1.361
O=CC(=O)c1cccc(Cc2ccccc2)c1 + [H][H] → O=C(CO)c1cccc(Cc2ccccc2)c1                          -1.102
COC(O)(CO)c1cccc(Cc2ccccc2)c1 → O=C(CO)c1cccc(Cc2ccccc2)c1 + CO                            0.251
O=C(CO)c1cc(Cc2ccccc2)cc([N+](=O)[O-])c1 + O → O=C(CO)c1cccc(Cc2ccccc2)c1 + O[N+](=O)[O-]  1.259